Bond strengths, computed (isolated molecules, 298.15 K, machine-learned potential, ±0.03 eV)

O=C(NC1CCCSC1)c1nnc[nH]1:

bond: radicals formed | bond dissociation enthalpy (eV)
C-N: O=[C]c1nnc[nH]1 + [NH]C1CCCSC1 | 4.611
C-N: [NH]C(=O)c1nnc[nH]1 + [CH]1CCCSC1 | 4.416
C-C: O=[C]NC1CCCSC1 + [c]1nnc[nH]1 | 4.883
N-H: O=C([N]C1CCCSC1)c1nnc[nH]1 + hydrogen atom, [H] | 4.919
C-H: O=C(N[C]1CCCSC1)c1nnc[nH]1 + hydrogen atom, [H] | 4.047
C-H: O=C(NC1[CH]CCSC1)c1nnc[nH]1 + hydrogen atom, [H] | 4.347
C-H: O=C(NC1C[CH]CSC1)c1nnc[nH]1 + hydrogen atom, [H] | 4.262
C-H: O=C(NC1CC[CH]SC1)c1nnc[nH]1 + hydrogen atom, [H] | 4.075
C-H: O=C(NC1[CH]SCCC1)c1nnc[nH]1 + hydrogen atom, [H] | 4.090
C-H: O=C(NC1CCCSC1)c1nn[c][nH]1 + hydrogen atom, [H] | 5.173
N-H: O=C(NC1CCCSC1)C1=NN=C[N]1 + hydrogen atom, [H] | 4.722

O=C(NC1CCN1)c1ccccc1:

C-N: O=[C]c1ccccc1 + [NH]C1CCN1 | 4.179
C-N: [NH]C(=O)c1ccccc1 + [CH]1CCN1 | 4.173
C-C: O=[C]NC1CCN1 + phenyl radical, [c]1ccccc1 | 4.370
N-H: O=C([N]C1CCN1)c1ccccc1 + hydrogen atom, [H] | 4.652
C-H: O=C(N[C]1CCN1)c1ccccc1 + hydrogen atom, [H] | 4.069
C-H: O=C(NC1[CH]CN1)c1ccccc1 + hydrogen atom, [H] | 4.441
C-H: O=C(NC1C[CH]N1)c1ccccc1 + hydrogen atom, [H] | 4.113
N-H: O=C(NC1CC[N]1)c1ccccc1 + hydrogen atom, [H] | 4.183
C-H: O=C(NC1CCN1)c1[c]cccc1 + hydrogen atom, [H] | 4.805
C-H: O=C(NC1CCN1)c1c[c]ccc1 + hydrogen atom, [H] | 4.889
C-H: O=C(NC1CCN1)c1cc[c]cc1 + hydrogen atom, [H] | 4.893

O=C(NC1CCNC1)NC1CCCc2ccccc21:

C-N: O=[C]NC1CCCc2ccccc21 + [NH]C1CCNC1 | 4.099
C-N: [NH]C(=O)NC1CCCc2ccccc21 + [CH]1CCNC1 | 3.937
C-N: O=[C]NC1CCNC1 + [NH]C1CCCc2ccccc21 | 4.126
C-N: [NH]C(=O)NC1CCNC1 + [CH]1CCCc2ccccc21 | 3.402
N-H: O=C([N]C1CCNC1)NC1CCCc2ccccc21 + hydrogen atom, [H] | 4.396
C-H: O=C(N[C]1CCNC1)NC1CCCc2ccccc21 + hydrogen atom, [H] | 4.101
C-H: O=C(NC1[CH]CNC1)NC1CCCc2ccccc21 + hydrogen atom, [H] | 4.260
C-H: O=C(NC1C[CH]NC1)NC1CCCc2ccccc21 + hydrogen atom, [H] | 3.970
N-H: O=C(NC1CC[N]C1)NC1CCCc2ccccc21 + hydrogen atom, [H] | 4.058
C-H: O=C(NC1[CH]NCC1)NC1CCCc2ccccc21 + hydrogen atom, [H] | 3.974
N-H: O=C([N]C1CCCc2ccccc21)NC1CCNC1 + hydrogen atom, [H] | 4.435
C-H: O=C(N[C]1CCCc2ccccc21)NC1CCNC1 + hydrogen atom, [H] | 3.721
C-H: O=C(NC1CCNC1)NC1[CH]CCc2ccccc21 + hydrogen atom, [H] | 4.355
C-H: O=C(NC1CCNC1)NC1C[CH]Cc2ccccc21 + hydrogen atom, [H] | 4.271
C-H: O=C(NC1CCNC1)NC1CC[CH]c2ccccc21 + hydrogen atom, [H] | 3.724
C-H: O=C(NC1CCNC1)NC1CCCc2[c]cccc21 + hydrogen atom, [H] | 4.865
C-H: O=C(NC1CCNC1)NC1CCCc2c[c]ccc21 + hydrogen atom, [H] | 4.877
C-H: O=C(NC1CCNC1)NC1CCCc2cc[c]cc21 + hydrogen atom, [H] | 4.884
C-H: O=C(NC1CCNC1)NC1CCCc2ccc[c]c21 + hydrogen atom, [H] | 4.887

O=C(NC1CCNC1)NC1CCc2ccccc21:

C-N: O=[C]NC1CCc2ccccc21 + [NH]C1CCNC1 | 4.094
C-N: [NH]C(=O)NC1CCc2ccccc21 + [CH]1CCNC1 | 3.918
C-N: O=[C]NC1CCNC1 + [NH]C1CCc2ccccc21 | 4.119
C-N: [NH]C(=O)NC1CCNC1 + [CH]1CCc2ccccc21 | 3.442
N-H: O=C([N]C1CCNC1)NC1CCc2ccccc21 + hydrogen atom, [H] | 4.398
C-H: O=C(N[C]1CCNC1)NC1CCc2ccccc21 + hydrogen atom, [H] | 4.107
C-H: O=C(NC1[CH]CNC1)NC1CCc2ccccc21 + hydrogen atom, [H] | 4.240
C-H: O=C(NC1C[CH]NC1)NC1CCc2ccccc21 + hydrogen atom, [H] | 3.945
N-H: O=C(NC1CC[N]C1)NC1CCc2ccccc21 + hydrogen atom, [H] | 4.035
C-H: O=C(NC1[CH]NCC1)NC1CCc2ccccc21 + hydrogen atom, [H] | 3.976
N-H: O=C([N]C1CCc2ccccc21)NC1CCNC1 + hydrogen atom, [H] | 4.431
C-H: O=C(N[C]1CCc2ccccc21)NC1CCNC1 + hydrogen atom, [H] | 3.668
C-H: O=C(NC1CCNC1)NC1[CH]Cc2ccccc21 + hydrogen atom, [H] | 4.237
C-H: O=C(NC1CCNC1)NC1C[CH]c2ccccc21 + hydrogen atom, [H] | 3.793
C-H: O=C(NC1CCNC1)NC1CCc2[c]cccc21 + hydrogen atom, [H] | 4.870
C-H: O=C(NC1CCNC1)NC1CCc2c[c]ccc21 + hydrogen atom, [H] | 4.880
C-H: O=C(NC1CCNC1)NC1CCc2cc[c]cc21 + hydrogen atom, [H] | 4.880
C-H: O=C(NC1CCNC1)NC1CCc2ccc[c]c21 + hydrogen atom, [H] | 4.877